Computed electron affinities of radicals (gas phase, 298.15 K, ±0.5 kcal/mol)

| radical | anion | electron affinity (kcal/mol) |
| --- | --- | --- |
| C=CC1C[CH]C(=O)C(C2CC2)C1 | C=CC1C[CH-]C(=O)C(C2CC2)C1 | 40.9 |
| C=CC1CCC(=O)[C](C2CC2)C1 | C=CC1CCC(=O)[C-](C2CC2)C1 | 35.8 |
| [O]S(=O)(=O)OCCCO | O=S(=O)([O-])OCCCO | 110.5 |
| O=C([N]C(S)C(F)(F)F)c1ccccc1 | O=C([N-]C(S)C(F)(F)F)c1ccccc1 | 85.0 |
| O=C(NC([S])C(F)(F)F)c1ccccc1 | O=C(NC([S-])C(F)(F)F)c1ccccc1 | 71.7 |